Reaction energies, computed (gas phase, 298.15 K, ±3 kJ/mol):

{"reaction": "CSc1cccc(N)c1C(C)C + C (methane) ⇌ CCC (propane) + CSc1cccc(N)c1C", "type": "exchange of groups with methane", "reaction_enthalpy_kj_per_mol": 0}
{"reaction": "CSc1cccc(N)c1C(C)C + ClCl (chlorine) ⇌ CSc1cccc(N)c1C(C)(C)Cl + Cl (hydrogen chloride)", "type": "chlorination of a saturated carbon", "reaction_enthalpy_kj_per_mol": -103}
{"reaction": "CSc1cccc(N)c1C(C)C + ClCl (chlorine) ⇌ CSc1ccc(Cl)c(N)c1C(C)C + Cl (hydrogen chloride)", "type": "chlorination of the aromatic ring", "reaction_enthalpy_kj_per_mol": -128}
{"reaction": "CSc1cccc(N)c1C(C)C + ClCl (chlorine) ⇌ CSc1c(Cl)ccc(N)c1C(C)C + Cl (hydrogen chloride)", "type": "chlorination of the aromatic ring", "reaction_enthalpy_kj_per_mol": -115}
{"reaction": "CSc1cccc(N)c1C(C)C + ClCl (chlorine) ⇌ CSc1cccc(N)c1C(C)CCl + Cl (hydrogen chloride)", "type": "chlorination of a saturated carbon", "reaction_enthalpy_kj_per_mol": -124}
{"reaction": "CSc1cccc(N)c1C(C)C + O[N+](=O)[O-] (nitric acid) ⇌ CSc1c([N+](=O)[O-])ccc(N)c1C(C)C + O (water)", "type": "nitration of the aromatic ring with nitric acid", "reaction_enthalpy_kj_per_mol": -113}
{"reaction": "CSc1cccc(N)c1C(C)C + OO (hydrogen peroxide) ⇌ CC(C)c1c(N)cccc1S(C)=O + O (water)", "type": "oxidation of the sulfur atom with hydrogen peroxide", "reaction_enthalpy_kj_per_mol": -217}
{"reaction": "CSc1cccc(N)c1C(C)C + O[N+](=O)[O-] (nitric acid) ⇌ CSc1ccc([N+](=O)[O-])c(N)c1C(C)C + O (water)", "type": "nitration of the aromatic ring with nitric acid", "reaction_enthalpy_kj_per_mol": -130}